## Electron affinities of radicals, calculated (gas phase, 298.15 K, ±0.5 kcal/mol)

| radical | anion | electron affinity (kcal/mol) |
| --- | --- | --- |
| C=CCC[CH]C#N | C=CCC[CH-]C#N | 34.0 |
| COc1ccc2c(c1)[N]C=C2C(C)(C)C | COc1ccc2c(C(C)(C)C)c[n-]c2c1 | 52.8 |